# Enthalpies of isomers of C6H11N3OS2 (calculated, gas phase, 298.15 K, ±2 kJ/mol)

isomer                   relative enthalpy (kJ/mol)
CSc1nnc([C@@H](C)CNO)s1  145.6
CNc1ncsc1NC[C@@H](O)S    0.0